# Computed isomers of C7H10O4 (gas phase, 298.15 K, ±0.02 eV)

isomer,ΔH relative to the lowest isomer listed (eV)
O=C(/C=C/[C@H](O)[C@H]1CO1)CO,3.118
O=C[C@H](O)/C=C/C(=O)CCO,2.173
CO[C@H]1C[C@@H](C(C)=O)OC1=O,1.417
CC[C@H]1C[C@@H](C(=O)O)C(=O)O1,0.000